## Computed vibrations (gas phase, harmonic)

### ClCCOCOCCc1ccccc1, C11H15ClO2

Harmonic vibrations (cm^-1): 32, 36, 53, 58, 73, 107, 152, 203, 230, 272, 283, 354, 359, 411, 422, 485, 508, 578, 628, 652, 701, 711, 764, 783, 836, 848, 861, 924, 984, 988, 989, 1005, 1017, 1024, 1033, 1050, 1063, 1084, 1105, 1132, 1169, 1172, 1184, 1199, 1222, 1231, 1248, 1276, 1282, 1329, 1333, 1336, 1359, 1377, 1416, 1427, 1445, 1475, 1482, 1490, 1511, 1518, 1520, 1534, 1632, 1653, 3013, 3014, 3031, 3046, 3070, 3072, 3091, 3098, 3100, 3162, 3165, 3178, 3186, 3194, 3205
Zero-point energy: 641 kJ/mol
Entropy at 298.15 K (vibrations below 60 cm^-1 counted as 60): 499.2 J/(mol K)
Rotational constants (GHz): 0.750, 0.440, 0.319

### O=[N+]([O-])c1cc(C(F)F)[nH]n1, C4H3F2N3O2

Harmonic vibrations (cm^-1): 17, 58, 104, 140, 232, 248, 333, 444, 487, 544, 598, 606, 655, 704, 773, 808, 841, 852, 1000, 1034, 1097, 1108, 1160, 1231, 1327, 1356, 1383, 1390, 1466, 1476, 1515, 1608, 1623, 3125, 3296, 3660
Zero-point energy: 229 kJ/mol
Entropy at 298.15 K (vibrations below 60 cm^-1 counted as 60): 402.9 J/(mol K)
Rotational constants (GHz): 3.279, 0.559, 0.504

### NS(=O)(=O)[C@H]1CCC[C@H]2SCOC[C@H]2CC1, C10H19NO3S2

Harmonic vibrations (cm^-1): 47, 61, 74, 126, 133, 161, 175, 213, 239, 247, 265, 286, 292, 338, 363, 375, 392, 400, 420, 440, 482, 497, 513, 557, 584, 656, 669, 680, 735, 752, 812, 827, 845, 875, 898, 912, 944, 950, 978, 1003, 1019, 1030, 1043, 1084, 1091, 1107, 1124, 1132, 1144, 1168, 1179, 1184, 1210, 1238, 1252, 1269, 1274, 1288, 1296, 1321, 1331, 1336, 1340, 1367, 1373, 1381, 1389, 1394, 1404, 1406, 1414, 1430, 1478, 1486, 1493, 1497, 1502, 1503, 1527, 1594, 2982, 2997, 3002, 3012, 3025, 3032, 3038, 3049, 3054, 3072, 3080, 3090, 3096, 3098, 3103, 3122, 3136, 3536, 3646
Zero-point energy: 786 kJ/mol
Entropy at 298.15 K (vibrations below 60 cm^-1 counted as 60): 519.4 J/(mol K)
Rotational constants (GHz): 0.941, 0.231, 0.210

### NS(=O)(=O)[C@H]1CCC[C@H]2SCOC[C@@H]2CC1, C10H19NO3S2

Harmonic vibrations (cm^-1): 42, 50, 87, 111, 132, 159, 176, 200, 216, 230, 242, 270, 309, 328, 342, 370, 380, 395, 412, 429, 437, 458, 496, 516, 574, 592, 657, 719, 737, 779, 806, 821, 843, 878, 916, 932, 955, 977, 989, 1010, 1036, 1041, 1066, 1087, 1100, 1108, 1122, 1138, 1159, 1161, 1171, 1189, 1196, 1233, 1241, 1258, 1285, 1295, 1305, 1320, 1329, 1338, 1348, 1355, 1377, 1378, 1387, 1392, 1402, 1405, 1410, 1414, 1478, 1490, 1494, 1499, 1501, 1509, 1518, 1594, 2965, 2998, 3000, 3028, 3032, 3036, 3037, 3040, 3042, 3058, 3070, 3078, 3087, 3104, 3105, 3110, 3135, 3536, 3647
Zero-point energy: 785 kJ/mol
Entropy at 298.15 K (vibrations below 60 cm^-1 counted as 60): 525.4 J/(mol K)
Rotational constants (GHz): 1.069, 0.199, 0.180

### NS(=O)(=O)[C@H]1CCC[C@@H]2SCOC[C@@H]2CC1, C10H19NO3S2

Harmonic vibrations (cm^-1): 44, 53, 83, 139, 152, 168, 193, 206, 224, 235, 257, 277, 301, 331, 360, 370, 396, 407, 414, 429, 465, 475, 512, 542, 566, 581, 658, 704, 728, 789, 802, 816, 826, 891, 901, 922, 936, 950, 986, 1013, 1020, 1050, 1055, 1076, 1090, 1114, 1130, 1135, 1144, 1160, 1171, 1194, 1216, 1238, 1246, 1252, 1286, 1288, 1310, 1318, 1331, 1340, 1350, 1362, 1364, 1385, 1388, 1395, 1402, 1406, 1412, 1422, 1481, 1485, 1495, 1506, 1508, 1515, 1530, 1594, 2978, 3015, 3028, 3033, 3040, 3042, 3044, 3047, 3053, 3058, 3077, 3084, 3099, 3103, 3107, 3109, 3134, 3536, 3648
Zero-point energy: 787 kJ/mol
Entropy at 298.15 K (vibrations below 60 cm^-1 counted as 60): 518.6 J/(mol K)
Rotational constants (GHz): 1.022, 0.213, 0.204

### CS(=O)(=O)[C@H]1CCC(=O)[C@H](Br)C1, C7H11BrO3S

Harmonic vibrations (cm^-1): 40, 59, 83, 131, 141, 192, 198, 216, 265, 301, 308, 359, 402, 453, 477, 496, 514, 544, 668, 690, 762, 777, 801, 879, 898, 958, 967, 982, 997, 1041, 1078, 1124, 1151, 1178, 1181, 1216, 1246, 1274, 1290, 1304, 1336, 1351, 1365, 1376, 1383, 1395, 1461, 1466, 1476, 1486, 1509, 1780, 3034, 3051, 3054, 3062, 3064, 3106, 3121, 3131, 3146, 3167, 3180
Zero-point energy: 473 kJ/mol
Entropy at 298.15 K (vibrations below 60 cm^-1 counted as 60): 469.3 J/(mol K)
Rotational constants (GHz): 1.023, 0.372, 0.317